## Calculated isomers (gas phase, 298.15 K)

### C13H20N2O7 (±1.3 kJ/mol)

isomer	ΔH relative to the lowest isomer listed (kJ/mol)
CO[C@@H]1CC[C@@H]2CO[C@@H](C=O)[C@H](/C(=N\O)[N+](=O)[O-])[C@@H]2CCO1	0.0
CO[C@@H]1CC[C@@H]2CO[C@H](C=O)[C@@H](/C(=N\O)[N+](=O)[O-])[C@H]2CCO1	0.1
CO[C@@H]1CC[C@@H]2CO[C@@H](C=O)[C@H](/C(=N/O)[N+](=O)[O-])[C@@H]2CCO1	2.1
CO[C@@H]1CC[C@@H]2CO[C@@H](C=O)[C@@H](/C(=N/O)[N+](=O)[O-])[C@H]2CCO1	11.4

### C11H11NO4 (±3 kJ/mol)

isomer	ΔH relative to the lowest isomer listed (kJ/mol)
Nc1ccc([C@@H]2C(=O)OC[C@H]2C(=O)O)cc1	0.0
CC(=O)O[C@@H]1C(=O)OC[C@@H]1c1ccncc1	65.8
O=C(O)C[C@@H]1C[C@H]1c1ccc([N+](=O)[O-])cc1	356.9
COC(=O)[C@@H]1C[C@H]1c1ccc([N+](=O)[O-])cc1	392.1
CC(=O)O[C@@H]1C[C@H]1c1ccc([N+](=O)[O-])cc1	397.2

### C4H5BF3NO3 (±0.9 kJ/mol)

isomer	ΔH relative to the lowest isomer listed (kJ/mol)
O=C(CC(F)(F)F)/N=C/B(O)O	0.0
O=C(CC(F)(F)F)/N=C\B(O)O	2.6

### C9H7N7O3S2 (±4 kJ/mol)

isomer	ΔH relative to the lowest isomer listed (kJ/mol)
O=C(CS(=O)(=O)Nc1cncs1)c1ncnc2[nH]nnc12	0.0
O=S(=O)(c1nnn[nH]1)c1nsnc1[C@@H](O)c1cccnc1	92.8

### C6H15N3O (±1.9 kJ/mol)

isomer	ΔH relative to the lowest isomer listed (kJ/mol)
CN(C)C[C@@H](N)CC(N)=O	0.0
CO/C(CCN)=N/CCN	89.3
CO/C(CN)=N/CN(C)C	130.7

### C8H7BrO2 (±2 kJ/mol)

isomer	ΔH relative to the lowest isomer listed (kJ/mol)
O=C(O)[C@@H](Br)c1ccccc1	0.0
O=CCOc1cccc(Br)c1	128.7

### C5H6FNO (±1.5 kJ/mol)

isomer	ΔH relative to the lowest isomer listed (kJ/mol)
N#C/C=C(\O)CCF	0.0
NC(=O)[C@@H]1C=C(F)C1	30.8
CCc1cc(F)on1	89.3

### C16H16O2 (±3 kJ/mol)

isomer	ΔH relative to the lowest isomer listed (kJ/mol)
Cc1cccc(C(=O)OCCc2ccccc2)c1	0.0
O=C(Cc1ccccc1)OCCc1ccccc1	9.9
Cc1ccc([C@@H](O)C(=O)Cc2ccccc2)cc1	41.6
O=C(CCO)c1cccc(Cc2ccccc2)c1	45.7
O=C(CCc1ccccc1)c1cccc(CO)c1	51.4
COc1ccc(C[C@@H](C=O)c2ccccc2)cc1	109.7
COc1ccc([C@@H]2O[C@@H]2Cc2ccccc2)cc1	188.5
C(=C/Oc1ccccc1)/OCCc1ccccc1	189.1